## Conformers, computed (gas phase, atoms numbered as in the SMILES, hydrogens last, ±0.1 kcal/mol)

### C=CCC(C)(C)[C@@H]1CC[C@](S)([P@](C)CCO)CN1

conformer: shape | relative energy (kcal/mol)
1: C1-C2-C3-C4 -105°; C2-C3-C4-C5 -176°; C3-C4-C7-C8 82°; C9-C10-S11-H35 51°; C9-C10-P12-C13 167°; C4 on C7 equatorial; S11 on C10 equatorial; P12 on C10 axial | 0.00
2: C1-C2-C3-C4 -126°; C2-C3-C4-C5 175°; C3-C4-C7-C8 169°; C9-C10-S11-H35 76°; C9-C10-P12-C13 61°; hydrogen bond O16-H···N18 1.81 Å | 1.59
3: C1-C2-C3-C4 118°; C2-C3-C4-C5 68°; C3-C4-C7-C8 -51°; C9-C10-S11-H35 169°; C9-C10-P12-C13 156°; C4 on C7 equatorial; S11 on C10 equatorial; P12 on C10 axial | 1.97
4: C1-C2-C3-C4 128°; C2-C3-C4-C5 54°; C3-C4-C7-C8 64°; C9-C10-S11-H35 -58°; C9-C10-P12-C13 61°; hydrogen bond O16-H···N18 1.83 Å | 2.32
5: C1-C2-C3-C4 114°; C2-C3-C4-C5 -66°; C3-C4-C7-C8 -69°; C9-C10-S11-H35 176°; C9-C10-P12-C13 44° | 2.98

### C=CCC(C)(C)N(C(=O)C(O)(O)CO)c1cncc(N)n1

1: C1-C2-C3-C4 109°; C2-C3-C4-C5 166°; C3-C4-N7-C8 60°; C4-N7-C8-O9 -9°; N7-C8-C10-O11 49°; hydrogen bond O11-H···O14 2.13 Å; hydrogen bond O12-H···N21 1.91 Å | 0.00
2: C1-C2-C3-C4 112°; C2-C3-C4-C5 -73°; C3-C4-N7-C8 56°; C4-N7-C8-O9 -2°; N7-C8-C10-O11 64°; hydrogen bond O12-H···O9 1.83 Å; hydrogen bond O14-H···N21 2.07 Å | 1.21
3: C1-C2-C3-C4 -108°; C2-C3-C4-C5 -168°; C3-C4-N7-C8 -56°; C4-N7-C8-O9 2°; N7-C8-C10-O11 44°; hydrogen bond O12-H···O9 1.86 Å; hydrogen bond O14-H···O12 2.16 Å | 3.95
4: C1-C2-C3-C4 139°; C2-C3-C4-C5 54°; C3-C4-N7-C8 179°; C4-N7-C8-O9 4°; N7-C8-C10-O11 -167°; hydrogen bond O11-H···O9 1.88 Å; hydrogen bond O12-H···N21 1.93 Å | 5.91
5: C1-C2-C3-C4 105°; C2-C3-C4-C5 -76°; C3-C4-N7-C8 58°; C4-N7-C8-O9 -4°; N7-C8-C10-O11 14°; hydrogen bond O12-H···O14 2.18 Å | 6.45